Isomers, computed (gas phase, 298.15 K):

C10H12N2O (±0.2 kcal/mol):

isomer                   enthalpy above the lowest of these (kcal/mol)
NC(=O)C/C=C/c1cccc(N)c1  0.0
NC(=O)C/C=C\c1cccc(N)c1  1.7

C13H13N3O (±0.7 kcal/mol):

isomer                             enthalpy above the lowest of these (kcal/mol)
CC(=O)Nc1ccnc(-c2ccc(C)cc2)n1      0.0
CC(=O)Nc1nccc(-c2ccc(C)cc2)n1      1.9
Nc1ccc(NC(=O)Nc2ccccc2)cc1         4.2
CC(=O)Nc1ccnc(Cc2ccccc2)n1         4.7
CC(=O)Nc1ncccc1-c1ccc(N)cc1        6.3
Cc1ccc(NC(=O)Nc2ccncc2)cc1         7.5
CC(=O)Nc1cccnc1-c1ccc(N)cc1        7.6
CC(=O)Nc1ncc(Cc2ccccc2)cn1         9.3
CC(=O)Nc1cnc(Cc2ccccc2)cn1         13.0
CC(=O)Cc1ccnc(-c2ccc(N)cc2)n1      14.9
CC(=O)Cc1nccc(-c2ccc(N)cc2)n1      15.9
CC#C[C@@H](N)C(=O)NCc1ccc(C#N)cc1  57.0

C7H7F (±0.18 kcal/mol):

isomer          enthalpy above the lowest of these (kcal/mol)
C#CC/C=C/C=C\F  0.0
C#CC/C=C/C=C/F  0.2
C#CC/C=C\C=C/F  1.9
C#CC/C=C\C=C\F  2.2

C12H27NSi (±0.2 kcal/mol):

isomer                                   enthalpy above the lowest of these (kcal/mol)
CC(C)(C)[C@@H]1CCN[C@H]([Si](C)(C)C)C1   0.0
CC(C)(C)[C@@H]1CCN[C@@H]([Si](C)(C)C)C1  3.3

C7H14N2O2 (±0.5 kcal/mol):

isomer                            enthalpy above the lowest of these (kcal/mol)
CCCC(=O)NCNC(C)=O                 0.0
CC(=O)N[C@@H]1CCC[C@H](O)N1       11.2
CC(=O)C[C@@H](CN)NC(C)=O          13.7
COC(=O)N1CCN(C)CC1                27.1
C=C[C@@H](N)OC(=O)CN(C)C          45.0
CC(=O)NC/C(=N\O)C(C)C             46.5
COCNC(=O)[C@@H](N)C1CC1           47.2
CN(C)C[C@@](O)(C#N)CCO            47.7
CC(=O)ON1CC[C@@H](CN)C1           58.1
CON1CCN(C(C)=O)CC1                64.4
NC[C@H]1CC[C@H]([N+](=O)[O-])CC1  78.7
ONCO[C@@H]1CN[C@@H]2CC[C@@H]21    95.9

C14H14 (±0.2 kcal/mol):

isomer                          enthalpy above the lowest of these (kcal/mol)
C#C[C@@H]1C=CCC[C@H]1c1ccccc1   0.0
C#C[C@@H]1C=CCC[C@@H]1c1ccccc1  0.7

C7H9N3O2S (±0.2 kcal/mol):

isomer                        enthalpy above the lowest of these (kcal/mol)
C[C@@H](C(=O)C/C=N\O)c1nncs1  0.0
C[C@@H](C(=O)C/C=N/O)c1nncs1  0.6

C13H14O3 (±0.7 kcal/mol):

isomer                             enthalpy above the lowest of these (kcal/mol)
COC(=O)C1=CCC[C@@H]1Oc1ccccc1      0.0
COC(=O)[C@@H]1CCC=C1Oc1ccccc1      1.2
COc1ccc(C2=C[C@@H](CC(=O)O)C2)cc1  10.9
O=C(O)C/C=C(\Oc1ccccc1)C1CC1       11.1
COc1ccc([C@@H]2C=C(CC(=O)O)C2)cc1  15.0
COc1ccc(C2=C[C@@H](OC(C)=O)C2)cc1  17.7
COC(=O)/C=C(/Oc1ccccc1)C1CC1       18.6
COC(=O)[C@@H]1C=C(c2ccc(OC)cc2)C1  22.5